## Reaction energies, calculated (isolated molecules, 298.15 K, ±3 kJ/mol)

reaction,ΔH (kJ/mol)
[N-]=[N+]=NCC(=O)NCC=O + CN = CN=CCNC(=O)CN=[N+]=[N-] + O,-26.1
[N-]=[N+]=NCC(=O)NCC=O + C#C = O=CCNC(=O)Cn1ccnn1,-273.9
[N-]=[N+]=NCC(=O)NCC=O + C = CC=O + CNC(=O)CN=[N+]=[N-],15.4
[N-]=[N+]=NCC(=O)NCC=O + C = CC(=O)NCC=O + CN=[N+]=[N-],12.2
[N-]=[N+]=NCC(=O)NCCc1ccccc1 + ClCl = [N-]=[N+]=NCC(=O)NCC(Cl)c1ccccc1 + Cl,-125.8
[N-]=[N+]=NCC(=O)NCCc1ccccc1 + ClCl = [N-]=[N+]=NCC(=O)NC(Cl)Cc1ccccc1 + Cl,-130.1
[N-]=[N+]=NCC(=O)NCCc1ccccc1 + C = CC(=O)NCCc1ccccc1 + CN=[N+]=[N-],14.2
[N-]=[N+]=NCC(=O)NCCc1ccccc1 + O[N+](=O)[O-] = [N-]=[N+]=NCC(=O)NCCc1ccccc1[N+](=O)[O-] + O,-122.9
[N-]=[N+]=NCC(=O)NCS + C#C = O=C(Cn1ccnn1)NCS,-277.5
[N-]=[N+]=NCC(=O)NCS + ClCl = [N-]=[N+]=NCC(=O)NC(S)Cl + Cl,-106.9
[N-]=[N+]=NCC(=O)NCS + O = NCS + [N-]=[N+]=NCC(=O)O,31.3
[N-]=[N+]=NCC(=O)NCS + C = CC(=O)NCS + CN=[N+]=[N-],13.7
C=C(C)CC(=O)NO + O = CC(CO)CC(=O)NO,-35.9
C=C(C)CC(=O)NO + Br = CC(CBr)CC(=O)NO,-71.1
C=C(C)CC(=O)NO + ClCl = C=C(CCl)CC(=O)NO + Cl,-115.4
C=C(C)CC(=O)NO + C = C=C(C)C + CC(=O)NO,8.9
CC#CCC(=O)NO + C = CC#CCC + O=CNO,41.3
CC#CCC(=O)NO + O = CC#CCC(=O)O + NO,22.7
CC#CCC(=O)NO + [H][H] = CC=CCC(=O)NO,-158.5
CC#CCC(=O)NO + ClCl = CC#CC(Cl)C(=O)NO + Cl,-93.4
CC(=O)CCC(=O)NO + C#N = CC(O)(C#N)CCC(=O)NO,-43.8
CC(=O)CCC(=O)NO + CO = COC(C)(O)CCC(=O)NO,-28.0
CC(=O)CCC(=O)NO + ClCl = O=C(CCl)CCC(=O)NO + Cl,-101.4
CC(=O)CCC(=O)NO + O = CC(=O)CCC(=O)O + NO,16.6